**Geometry, computed (gas phase, Å, at the energy minimum)**

C[C@H]1CCC[C@H]2[C@H](F)C[C@@H](N)C[C@]2(S(N)(=O)=O)CC1, C13H25FN2O2S

Rotational constants (GHz): 0.496, 0.307, 0.249

44
C[C@H]1CCC[C@H]2[C@H](F)C[C@@H](N)C[C@]2(S(N)(=O)=O)CC1 C13H25FN2O2S
C 0.2886 0.8959 -0.0535
C -2.6888 -1.3979 -3.0063
O -1.3912 -1.0471 2.3351
C 0.5118 -0.5300 0.5060
O 0.3161 0.6446 2.8685
C -1.9213 -0.5717 -1.9765
H 0.4425 0.7808 -1.1326
H -3.0728 1.1003 -2.6735
H 2.1695 -1.8949 0.8103
H 3.4677 2.1943 0.5837
H 1.1707 2.2005 1.4196
N 3.1229 0.1157 2.3522
N 0.8704 -1.8331 2.8462
H -2.1147 -2.4065 -0.8777
C 3.0421 0.0854 0.8860
H -2.5305 2.7055 -0.9077
C 2.0042 -0.9101 0.3782
H 4.0212 0.4834 2.6344
H 0.3234 -1.8337 -1.1640
H 2.4129 0.7228 2.7451
C 1.3592 1.8943 0.3930
H -1.7311 0.8880 0.8020
H 2.9671 1.3276 -0.8665
H -3.5258 0.5261 -1.0843
H -0.2006 -2.5332 0.3458
H -2.2989 -1.0124 0.1333
C -0.2606 -1.6278 -0.2624
H -1.1274 2.2502 -1.8408
C -2.6645 0.7427 -1.7247
F 1.1870 3.0402 -0.3954
C -1.8497 1.8766 -1.1102
S -0.0332 -0.6037 2.2465
C -1.1062 1.5259 0.1791
H -0.9579 2.4403 0.7529
H -2.1784 -2.3386 -3.2157
H -0.9439 -0.3369 -2.4117
H 2.1710 -1.0031 -0.6980
H 0.3587 -2.2931 3.5866
H -3.6858 -1.6364 -2.6300
H 4.0087 -0.2872 0.5434
H -2.8043 -0.8554 -3.9445
C -1.7125 -1.4082 -0.6915
C 2.7862 1.4308 0.2066
H 1.7985 -1.5107 3.1130

C[C@H]1CCC[C@H]2[C@H](F)C[C@@H](N)C[C@@]2(S(N)(=O)=O)CC1, C13H25FN2O2S

Rotational constants (GHz): 0.510, 0.315, 0.258

44
C[C@H]1CCC[C@H]2[C@H](F)C[C@@H](N)C[C@@]2(S(N)(=O)=O)CC1 C13H25FN2O2S
H -0.1386 2.2227 1.1242
O 0.8676 -0.7376 -2.4473
H -0.6307 1.1315 -3.4278
C -2.2138 0.2517 -0.6832
H 1.9392 -4.3657 -0.0847
H -3.5097 1.9507 -0.6590
C 0.4833 -2.6775 1.4010
C -2.5748 1.6349 -0.1930
H -1.3661 0.2469 1.9421
C -0.9045 -0.2858 -0.1117
H 3.0752 -3.2274 -0.8113
O 2.2823 1.2345 -1.9305
H 2.2157 1.1533 0.4655
C 0.2778 0.7003 -0.3003
H 1.0477 -3.2427 2.1494
H 2.9146 -0.8870 -0.3581
C 2.4518 -3.4145 0.0626
C -1.4713 2.6484 -0.4814
H 1.1047 0.4981 1.6280
C -1.1957 -0.6620 1.3594
H -1.8780 3.8857 1.0981
N -1.7102 3.9661 0.1019
H 3.1046 -3.5174 0.9324
F -2.1277 0.2936 -2.0864
C 1.4489 -2.2833 0.2738
C 1.4793 0.3643 0.6171
C 2.2218 -0.9761 0.4811
C -0.1228 2.1514 0.0307
C -0.2247 -1.5540 2.1496
N 0.1116 1.6164 -2.9454
H -2.1585 -1.1801 1.3379
H -3.0113 -0.4594 -0.4674
H -0.2545 -3.3764 0.9948
H -2.7532 1.5832 0.8847
H -0.8107 -2.0067 2.9531
S 0.9916 0.6135 -1.9896
H 0.8973 -2.1892 -0.6576
H 0.6604 2.8311 -0.3063
H -2.5387 4.3849 -0.3002
H 0.7413 2.1174 -3.5562
H 2.8472 -1.0764 1.3752
H -0.6917 -1.1976 -0.6640
H -1.4040 2.7879 -1.5567
H 0.5272 -0.9517 2.6552

C[C@H]1CCC[C@H]2[C@@H](F)C[C@H](N)C[C@]2(S(N)(=O)=O)CC1, C13H25FN2O2S

Rotational constants (GHz): 0.458, 0.290, 0.265

44
C[C@H]1CCC[C@H]2[C@@H](F)C[C@H](N)C[C@]2(S(N)(=O)=O)CC1 C13H25FN2O2S
H -0.4479 -0.7016 0.6753
O 0.8146 -0.0789 -3.1922
H 2.9203 -1.3252 -2.2487
H 2.7263 0.3227 2.9946
H -2.4209 -1.9948 0.2822
H -0.9961 -0.8411 -2.1597
H 0.3984 -2.9018 0.4950
N 3.3779 0.0508 2.2673
H -0.7568 2.0943 1.2575
H -4.0679 -0.1901 -0.1198
H 0.1812 2.4260 -1.0040
F 1.7720 -2.5057 -0.8915
C -1.3067 1.7828 0.3660
C 1.9068 -1.6173 1.3231
H 3.7618 0.1173 -2.5337
C 1.0006 -2.0440 0.1888
C 2.6557 -0.3204 1.0539
H -3.0071 0.5673 -1.2775
O 2.0848 1.8620 -2.3259
H -3.0827 -1.9354 -1.3356
H 2.2765 1.6694 0.2880
C -2.4138 -1.4142 -0.6475
C -3.4662 1.5357 1.5471
C -0.3334 1.4915 -0.7817
H 3.9701 0.8528 2.0941
H -0.9053 1.2449 -1.6775
H -3.0339 2.1488 2.3390
C -1.0104 -1.4282 -1.2464
H -4.0037 2.1989 0.8666
H -4.1897 0.8570 1.9979
H -1.8455 2.6775 0.0387
H 1.2719 -1.4847 2.2063
H 2.6151 -2.4113 1.5565
C -3.0146 -0.0342 -0.3631
N 3.0321 -0.3495 -2.0129
H -1.9579 0.0535 1.5021
C 1.7051 0.7805 0.5637
S 1.6434 0.5055 -2.1820
C 0.0656 -0.9388 -0.2592
C -2.3846 0.7659 0.7904
H -0.7619 -2.4458 -1.5533
C 0.7523 0.4047 -0.5822
H 1.0731 1.0615 1.4128
H 3.4014 -0.5084 0.2876